Geometry (calculated, isolated molecules, Å, at the energy minimum)

42
C15H19N5O3
H 0.7370 1.0361 -2.6708
C -1.3837 1.5842 1.0520
C 1.4382 0.3018 -2.2796
C 0.7447 -0.5473 -1.2185
H -0.8864 2.0056 4.3913
O -1.5349 0.9834 -1.2330
H 1.3613 -2.9857 -2.3277
C -0.8187 1.4645 2.3197
C 0.4475 -3.3032 2.4620
H -2.8953 3.4554 4.1737
C 1.0653 -2.2480 1.5842
H 0.7471 0.1369 0.7804
H -0.0138 -4.1116 1.8996
H -5.0524 3.9586 -0.2563
H -0.2967 -2.8309 3.0980
H 1.1250 -1.0225 -3.9458
C -0.8947 0.9175 -0.1807
C -1.3602 2.1324 3.4285
H 0.0494 0.8375 2.4777
H 2.9354 -3.1740 -1.5360
C 2.2138 -2.4390 -1.8895
N -3.3175 2.7239 -0.1007
O 1.5324 -1.2155 2.0505
C -3.0679 3.0740 2.0602
H -0.1243 -1.0341 -1.6743
N 2.8659 -1.5618 -2.8484
N 0.2709 0.2444 -0.1038
H 2.2814 0.8276 -1.8235
H 0.6267 -3.3429 -0.0754
N -4.1822 3.7988 1.6652
H 2.5461 -1.1426 -0.2149
C 1.9655 -0.5642 -3.4084
H 3.2561 -2.1041 -3.6089
H 1.2248 -3.7121 3.1043
H 3.4168 0.5669 -3.9469
N 1.0821 -2.5106 0.2552
C -4.2858 3.5559 0.3844
C 1.7020 -1.6230 -0.7119
O 2.6553 0.1727 -4.3826
H -3.1777 2.3561 -1.0273
C -2.4811 2.9428 3.3178
C -2.5175 2.3959 0.9600
SMILES: CC(=O)N[C@H]1CN[C@H](O)C[C@@H]1NC(=O)c1cccc2nc[nH]c12

42
C15H19N5O3
N 0.6807 0.3753 0.5623
N -0.3325 -5.4847 1.0311
H 2.0588 0.9997 -0.8408
H 0.3661 0.6442 1.4809
C -0.3597 -4.2568 1.6738
O 0.1833 2.4323 2.4001
O -1.1109 2.6599 -3.5233
C 0.2317 2.0729 -1.2018
H -1.6015 3.1858 -1.0742
C 0.6244 -0.9094 0.1776
H -0.9360 -2.3297 4.3725
H 0.7099 -3.4085 -1.1899
C -1.2536 0.3793 -4.2362
C -0.8943 2.7165 -0.3962
H -2.3370 0.3625 -4.3332
N -0.2651 1.0900 -2.1381
H 2.4788 2.1036 1.3979
C -0.8738 1.4849 -3.2837
C -0.6556 -2.6092 3.3674
H 1.1101 4.1929 1.8422
H 0.2508 -5.9363 -0.9508
C -0.2183 -1.6100 2.4876
N 0.3610 -3.8828 -0.3741
H 0.0467 0.1342 -2.0285
C 0.1004 -5.2090 -0.1708
H 2.3564 3.2418 0.0571
H -0.8358 0.6063 -5.2140
C -0.7325 -3.9389 2.9776
C 0.6874 3.2962 1.3830
H -0.9075 -0.5981 -3.9076
H -0.1786 4.5844 0.0745
H -1.0669 -4.7089 3.6573
H -0.6365 2.8355 2.7020
C 0.0736 -3.2435 0.8010
H -0.1738 -0.5947 2.8588
C 1.2511 1.4396 -0.2546
H 0.7389 2.8632 -1.7652
O 0.9422 -1.2702 -0.9650
C 0.1565 -1.9001 1.1771
N -0.4112 3.7231 0.5489
C 1.7952 2.5301 0.6635
H -1.4231 1.9362 0.1540
SMILES: CC(=O)N[C@H]1CN[C@@H](O)C[C@H]1NC(=O)c1cccc2nc[nH]c12

42
C15H19N5O3
C 0.1067 1.4008 0.4808
N -1.7469 -2.9524 -0.1681
O -2.6683 -2.5445 1.9365
N 0.2560 6.1293 0.8558
C -1.0423 2.8408 -1.2991
H 0.8739 -1.5536 -1.7776
N 0.7795 4.1040 1.6600
H -1.3971 1.9707 -1.8355
H -1.9556 4.1663 -2.7144
C -1.3758 4.1053 -1.8050
C -1.9003 -1.9774 0.9085
C -0.5231 -1.5476 1.3808
C 0.0732 3.8745 0.5113
C 0.8496 5.4601 1.8093
C 0.3435 -2.0059 -0.9381
H 1.3562 5.9063 2.6486
C 0.3495 -1.0220 0.2393
H -1.6016 -1.4612 -1.6878
H -0.0303 -2.4182 1.8216
C 2.9900 -4.6335 -0.2623
H -2.1833 -3.3055 2.2683
H 2.2513 -5.3303 0.1278
O 3.0778 -2.3886 -1.0861
H 1.1153 3.3678 2.2585
H -2.4739 -1.1034 0.5785
H -1.2410 6.2450 -1.5520
C -1.0841 -2.3612 -1.3275
H -0.3490 0.3754 -1.2073
H 0.4971 -3.9659 -0.1897
H -0.6135 -0.7861 2.1522
C -0.9841 5.2709 -1.1621
H -1.0714 -3.0856 -2.1404
N 1.0410 -3.2210 -0.5896
N -0.1241 0.2719 -0.2340
H -2.6679 -3.2872 -0.4225
H 3.7488 -4.4468 0.4935
H 1.3747 -0.9043 0.5915
H 3.4818 -5.0781 -1.1245
C -0.3010 2.6908 -0.1296
O 0.6238 1.3635 1.5947
C 2.3941 -3.3126 -0.6801
C -0.2493 5.1497 0.0157
SMILES: CC(=O)N[C@H]1CN[C@@H](O)C[C@@H]1NC(=O)c1cccc2nc[nH]c12

30
C11H9F3N2O3S2
F -2.0684 2.8577 1.5513
N -0.1261 3.3958 -0.1421
F -2.6740 1.1026 0.4637
C -0.7658 1.7502 -1.5734
C -1.6436 1.8550 0.8090
H -2.9468 -1.9638 -1.4487
H 0.0301 -3.9418 0.9388
H 0.6000 2.3311 -3.1841
C -1.5576 -3.0864 -0.2546
C -1.0828 -0.9255 -1.2207
C 0.5495 -2.0254 0.1376
C 0.5505 3.4908 -1.2629
C 1.8277 -1.1107 2.4105
F -0.8299 1.1092 1.5655
H 0.8913 -0.1387 -0.8207
S 2.1358 -2.0060 0.9190
H 1.4853 -0.1106 2.1596
H 2.7794 -1.0713 2.9364
S -1.6387 0.4026 -2.2541
N -0.9816 2.3508 -0.3477
C 0.2033 2.4917 -2.1989
H 1.0872 -1.6458 2.9983
H 1.5243 4.9733 -0.6600
O 1.4699 4.4438 -1.4622
C 0.1867 -0.9425 -0.6531
O 3.0172 -1.2174 0.1102
H -2.2361 -3.9148 -0.1119
C -0.3010 -3.1062 0.3398
O 2.4705 -3.3536 1.2718
C -1.9560 -1.9942 -1.0163
SMILES: CS(=O)(=O)c1cccc(Sc2cc(O)nn2C(F)(F)F)c1

21
C5H12BNO2
H -2.3133 -0.5464 0.3162
H 0.3799 0.5805 2.4265
B 0.8841 1.0742 -1.4664
N -0.4666 0.4060 0.5327
O 1.3294 -0.1994 -1.6453
H 1.0256 -2.9848 0.1150
H -2.3747 1.2061 0.0371
C -0.6068 0.5740 1.9671
C 1.5633 -1.0592 -0.5862
H -1.6477 0.1351 -1.1731
C 0.8420 -2.3567 -0.7493
H 1.1578 1.7134 0.5740
C 0.2960 1.5002 -0.0682
O 2.3570 -0.7859 0.2642
H -1.1241 1.5094 2.2286
C -1.7669 0.2988 -0.1009
H 0.9558 1.7850 -2.4185
H -0.2928 2.4285 -0.1170
H -0.2224 -2.1688 -0.8642
H 1.1995 -2.8510 -1.6515
H -1.1753 -0.2590 2.3791
SMILES: CC(=O)OBCN(C)C

29
C11H8N8O2
H 3.0183 0.2317 0.6265
N 3.2341 2.2301 0.0930
C 1.3709 3.2684 -0.9716
N -0.3700 4.3386 -1.9888
N -3.5455 -1.7395 1.2781
H -0.4722 -0.0914 -0.6998
C -2.3020 -2.3001 1.3018
O -2.4761 -1.2904 -0.6412
H -1.3212 -2.6123 3.0338
N 0.4421 -0.2101 -0.2809
H 0.5439 -3.3868 1.9608
C 0.6347 2.0806 -0.9052
H -2.0523 3.1882 -2.3116
N 0.8423 4.3908 -1.5227
N -1.5685 -3.1024 2.1844
C -1.0520 3.1586 -1.9047
C 2.5207 1.0674 0.1653
O 1.8138 -1.6278 0.8593
H -0.4891 -4.4752 1.0188
H -0.0228 -3.0718 -0.7650
C 2.6894 3.2874 -0.4491
H 3.2649 4.2027 -0.4996
C -0.3644 -3.4539 1.3699
N -0.6240 2.0291 -1.3942
N -3.7312 -1.1274 0.2062
C 0.7667 -1.4064 0.2868
C -1.6955 -2.0118 0.1363
C -0.2889 -2.5033 0.1259
C 1.2339 0.9371 -0.3127
SMILES: O=C(Nc1cncc2nncnc12)[C@H]1CNc2nnoc21